Computed tautomeric equilibria (isolated molecules, 298.15 K, ±0.2 to 0.6 kcal/mol):

tautomer A: tautomer B | ΔH (A to B) (kcal/mol) | ΔG (A to B) (kcal/mol) | B at equilibrium (%)
C=C(O)CC: CC=C(C)O | -1.2 | -2.1 | 97
CCC(C)=O: CC=C(C)O | 10.8 | 11.0 | <1
C=CCC(C#CC)N=O: C=CCC(C#CC)=NO | -18.8 | -18.4 | >99
CC(O)=NCSCCN: CC(=O)NCSCCN | -13.8 | -13.8 | >99
C=C(O)NCSCCN: CC(=O)NCSCCN | -25.7 | -25.9 | >99
Cc1cccc(C(O)=NCCO)c1: Cc1cccc(C(=O)NCCO)c1 | -12.5 | -12.6 | >99